**Bond dissociation enthalpies, calculated (gas phase, 298.15 K, some bonds left out, from a machine-learned potential, ±2 kJ/mol)**

C#Cc1ccc(C(C)(C)C)nn1

bond: radicals formed | bond dissociation enthalpy (kJ/mol)
C-C: [C]#C + CC(C)(C)c1cc[c]nn1 | 562.5
C-H: [C]#Cc1ccc(C(C)(C)C)nn1 + [H] | 559.5
C-H: C#Cc1[c]cc(C(C)(C)C)nn1 + [H] | 466.8
C-H: C#Cc1c[c]c(C(C)(C)C)nn1 + [H] | 460.7
C-H: C#Cc1ccc(C([CH2])(C)C)nn1 + [H] | 428.3
C-C: C#Cc1cc[c]nn1 + C[C](C)C | 411.8
C-C: C#Cc1ccc([C](C)C)nn1 + [CH3] | 315.5

CCc1ccc(F)cn1

C-F: CCc1cc[c]cn1 + [F] | 525.3
C-H: CCc1c[c]c(F)cn1 + [H] | 478.7
C-H: CCc1[c]cc(F)cn1 + [H] | 471.2
C-H: CCc1ccc(F)[c]n1 + [H] | 450.6
C-H: [CH2]Cc1ccc(F)cn1 + [H] | 426.6
C-C: [CH2]C + Fc1cc[c]nc1 | 417.8
C-C: [CH3] + [CH2]c1ccc(F)cn1 | 330.4

[N-]=[N+]=NCCCCl

C-H: [N-]=[N+]=NC[CH]CCl + [H] | 418.0
C-H: [N-]=[N+]=NCC[CH]Cl + [H] | 411.1
C-H: [N-]=[N+]=N[CH]CCCl + [H] | 383.0
C-C: [CH2]CN=[N+]=[N-] + [CH2]Cl | 376.8
C-Cl: [CH2]CCN=[N+]=[N-] + [Cl] | 358.4
C-C: [CH2]N=[N+]=[N-] + [CH2]CCl | 341.8
C-N: [N]=[N+]=[N-] + [CH2]CCCl | 305.5

N#Cc1ccc(C2C=CCC2)cc1

C-C: [C]#N + [c]1ccc(C2C=CCC2)cc1 | 562.9
C-H: N#Cc1ccc(C2[C]=CCC2)cc1 + [H] | 478.9
C-H: N#Cc1[c]cc(C2C=CCC2)cc1 + [H] | 478.1
C-H: N#Cc1ccc(C2C=[C]CC2)cc1 + [H] | 476.5
C-H: N#Cc1c[c]c(C2C=CCC2)cc1 + [H] | 473.9
C-H: N#Cc1ccc(C2[CH]CC=C2)cc1 + [H] | 407.0
C-C: N#Cc1cc[c]cc1 + [CH]1C=CCC1 | 370.1
C-H: N#Cc1ccc(C2C=C[CH]C2)cc1 + [H] | 354.5
C-H: N#Cc1ccc([C]2C=CCC2)cc1 + [H] | 314.0

CC(C)CC(N)C#N

C-C: CC(C)C[CH]N + [C]#N | 470.4
N-H: CC(C)CC([NH])C#N + [H] | 429.0
C-H: [CH2]C(C)CC(N)C#N + [H] | 426.9
C-H: CC(C)[CH]C(N)C#N + [H] | 419.4
C-H: C[C](C)CC(N)C#N + [H] | 404.2
C-C: C[CH]C + [CH2]C(N)C#N | 373.6
C-C: [CH3] + C[CH]CC(N)C#N | 368.4
C-H: CC(C)C[C](N)C#N + [H] | 345.2
C-N: CC(C)C[CH]C#N + [NH2] | 323.5
C-C: [CH2]C(C)C + N#C[CH]N | 310.5

N#CC(N)C(=O)NCC(=O)O

O-H: N#CC(N)C(=O)NCC([O])=O + [H] | 467.0
N-H: N#CC(N)C(=O)[N]CC(=O)O + [H] | 464.2
C-O: N#CC(N)C(=O)NC[C]=O + [OH] | 462.0
N-H: N#CC([NH])C(=O)NCC(=O)O + [H] | 430.0
C-C: [C]#N + N[CH]C(=O)NCC(=O)O | 428.4
C-N: N#CC(N)[C]=O + [NH]CC(=O)O | 419.5
C-N: N#CC(N)C([NH])=O + [CH2]C(=O)O | 395.0
C-C: [CH2]NC(=O)C(N)C#N + O=[C]O | 358.4
C-H: N#CC(N)C(=O)N[CH]C(=O)O + [H] | 354.7
C-H: N#C[C](N)C(=O)NCC(=O)O + [H] | 335.8
C-N: N#C[CH]C(=O)NCC(=O)O + [NH2] | 315.5
C-C: N#C[CH]N + O=[C]NCC(=O)O | 294.2